Conformers (calculated, gas phase, atoms numbered as in the SMILES, hydrogens last, ±0.4 kJ/mol):

C=C(C)/C=C(\C)C1CC1:

conformer  shape                               energy above the lowest (kJ/mol)
1          C1-C2-C4-C5 46°; C4-C5-C7-C8 -27°   0.0
2          C1-C2-C4-C5 179°; C4-C5-C7-C8 100°  2.1

CC(=O)OCOC(=N)Cc1ccc([N+](=O)[O-])cc1:

conformer  shape                                                                                                                   energy above the lowest (kJ/mol)
1          C1-C2-O4-C5 -174°; C2-O4-C5-O6 74°; O4-C5-O6-C7 77°; C5-O6-C7-N8 18°; O6-C7-C9-C10 73°                                  0.0
2          C1-C2-O4-C5 -174°; C2-O4-C5-O6 74°; O4-C5-O6-C7 76°; C5-O6-C7-N8 16°; O6-C7-C9-C10 75°                                  0.0
3          C1-C2-O4-C5 -179°; C2-O4-C5-O6 81°; O4-C5-O6-C7 81°; C5-O6-C7-N8 2°; O6-C7-C9-C10 -179°                                 3.5
4          C1-C2-O4-C5 176°; C2-O4-C5-O6 -79°; O4-C5-O6-C7 154°; C5-O6-C7-N8 9°; O6-C7-C9-C10 59°                                  4.3
5          C1-C2-O4-C5 177°; C2-O4-C5-O6 -114°; O4-C5-O6-C7 79°; C5-O6-C7-N8 7°; O6-C7-C9-C10 76°; hydrogen bond N8-H···O3 2.15 Å  9.1

COCc1ccc2c(n1)NCCC[C@@H]2NC/C(=N\O)NN:

conformer  shape                                                                                                                                energy above the lowest (kJ/mol)
1          C1-O2-C3-C4 77°; O2-C3-C4-C5 22°; C13-C14-N15-C16 156°; C14-N15-C16-C17 59°; N15-C16-C17-N18 65°                                     0.0
2          C1-O2-C3-C4 76°; O2-C3-C4-C5 26°; C13-C14-N15-C16 67°; C14-N15-C16-C17 -164°; N15-C16-C17-N18 -148°                                  12.2
3          C1-O2-C3-C4 -180°; O2-C3-C4-C5 1°; C13-C14-N15-C16 -72°; C14-N15-C16-C17 73°; N15-C16-C17-N18 67°                                    13.9
4          C1-O2-C3-C4 74°; O2-C3-C4-C5 27°; C13-C14-N15-C16 158°; C14-N15-C16-C17 -61°; N15-C16-C17-N18 96°                                    15.6
5          C1-O2-C3-C4 -76°; O2-C3-C4-C5 -24°; C13-C14-N15-C16 68°; C14-N15-C16-C17 54°; N15-C16-C17-N18 64°; hydrogen bond N15-H···O19 2.28 Å  16.3